## Computed reaction energies (isolated molecules, 298.15 K, ±0.7 kcal/mol)

reaction	ΔH (kcal/mol)	Gibbs energy of reaction (kcal/mol)
CN(C)c1cocc1CN + ClCl -> CN(C)c1c(CN)coc1Cl + Cl	-25.4	-25.2
CN(C)c1cocc1F + O[N+](=O)[O-] -> CN(C)c1c(F)coc1[N+](=O)[O-] + O	-23.0	-21.9
CN(C)c1cocc1N + ClCl -> CN(CCl)c1cocc1N + Cl	-33.2	-32.9
CN(C)c1cocc1S + O[N+](=O)[O-] -> CN(C)c1coc([N+](=O)[O-])c1S + O	-26.9	-25.0